Reaction enthalpies from bond strengths, calculated (gas phase, 298.15 K, bond dissociation enthalpies in kcal/mol, from a machine-learned potential, ±0.6 kcal/mol)

O=CC(Cc1ccc(F)cc1)C(=O)O + hydrogen chloride, Cl → O=CC(Cl)Cc1ccc(F)cc1 + formic acid, O=CO: ΔH 12.1 kcal/mol
  broken: C-C in O=CC(Cc1ccc(F)cc1)C(=O)O 80.6, Cl-H in hydrogen chloride, Cl 103.0
  formed: C-Cl in O=CC(Cl)Cc1ccc(F)cc1 73.1, C-H in formic acid, O=CO 98.4